**Geometry (computed, gas phase, Å, at the energy minimum)**

CC(=O)OCSC(=O)CCN, C6H11NO3S:

22
CC(=O)OCSC(=O)CCN C6H11NO3S
O -1.19 -1.72 0.89
C 2.25 1.22 0.05
O -0.06 0.85 -0.53
H -1.51 -0.69 2.66
H -3.48 -3.71 -0.32
N 1.63 3.23 -1.19
C -2.45 -2.13 0.65
H -1.81 -4.10 0.16
H 2.91 0.35 0.08
C 2.40 1.99 -1.25
H 3.45 2.25 -1.37
C 0.84 0.73 0.27
H -2.10 -3.05 -1.22
H 2.52 1.86 0.90
H 1.86 3.82 -1.97
H 2.12 1.33 -2.08
O -3.42 -1.57 1.11
C -2.47 -3.33 -0.24
S 0.61 -0.08 1.85
H 0.64 3.01 -1.28
H -1.64 0.28 1.17
C -1.10 -0.53 1.67

Rotational constants (GHz): 1.969, 0.411, 0.382

CC(=O)OCSC(=O)COC(C)=O, C7H10O5S:

23
CC(=O)OCSC(=O)COC(C)=O C7H10O5S
O 0.46 0.07 -0.53
C -0.79 2.76 2.31
C -1.91 3.69 1.96
O 0.06 -2.07 -2.18
C -0.11 -0.89 -0.08
H 2.05 -1.13 -3.75
C 2.01 -2.19 -3.50
H -1.66 4.69 2.29
H 0.14 0.49 3.27
O 0.24 3.05 2.85
H -1.62 -2.00 -1.08
H 1.39 -2.69 -4.25
H -2.07 3.68 0.88
H 0.86 0.84 1.67
S -0.57 -1.06 1.64
C -0.55 -2.08 -0.91
H 3.01 -2.60 -3.49
H -2.83 3.36 2.43
C 1.39 -2.33 -2.15
O -1.09 1.49 1.93
O 1.97 -2.62 -1.13
C -0.05 0.55 2.20
H -0.33 -3.00 -0.37

Rotational constants (GHz): 1.612, 0.284, 0.272

CC(=O)OCSC(=O)C[S@@](C)=O, C6H10O4S2:

22
CC(=O)OCSC(=O)C[S@@](C)=O C6H10O4S2
O 1.09 1.93 0.19
H 1.28 -0.01 3.25
C -2.48 -1.71 1.91
H -2.84 -1.58 2.92
H 0.40 1.05 2.09
H -0.03 1.88 -2.81
C -0.44 0.93 -2.47
H -0.83 1.01 -1.45
H 2.94 -0.08 -1.51
C 0.72 0.03 2.32
C 1.58 0.87 -0.14
H -3.28 -1.58 1.20
C 2.07 0.58 -1.52
C -1.39 -0.73 1.62
S 1.77 -0.52 0.96
H -2.08 -2.72 1.83
H -1.22 0.59 -3.14
O -0.39 -0.84 2.52
H 2.30 1.50 -2.06
S 0.83 -0.33 -2.53
O 1.39 -0.32 -3.90
O -1.38 0.06 0.71

Rotational constants (GHz): 1.115, 0.454, 0.385

CC(=O)SCC(F)(F)F, C4H5F3OS:

14
CC(=O)SCC(F)(F)F C4H5F3OS
H 0.75 2.61 1.26
C 0.65 -2.16 -0.12
O 0.32 1.24 -1.24
S -0.93 -0.06 0.70
C -0.56 -1.35 -0.50
F 0.49 -2.80 1.04
F 1.75 -1.41 -0.01
H -0.22 3.44 0.03
C -0.18 2.57 0.69
H -1.41 -2.02 -0.57
H -1.01 2.58 1.39
F 0.89 -3.09 -1.06
H -0.38 -0.87 -1.46
C -0.16 1.32 -0.14

Rotational constants (GHz): 2.776, 0.820, 0.752

CC(=O)SCC1CCC1, C7H12OS:

21
CC(=O)SCC1CCC1 C7H12OS
H -1.85 1.49 0.41
H -2.12 0.29 2.59
H 0.92 0.65 2.76
C -0.09 0.13 0.89
C -1.24 0.92 2.52
H -0.04 -0.35 -4.11
C 0.56 -1.15 -2.19
H -0.49 -2.05 -3.80
C 0.28 -1.29 -3.67
O 0.63 -2.09 -1.44
H -0.40 2.29 1.04
H -0.68 -0.72 0.54
H 1.77 -0.65 0.14
H -1.30 1.69 3.29
C -1.00 1.37 1.07
H 1.19 -1.62 -4.16
S 0.83 0.53 -1.68
H 1.76 1.11 0.39
C 1.17 0.25 0.07
H 0.06 -0.90 2.91
C 0.05 0.08 2.43

Rotational constants (GHz): 3.156, 0.693, 0.653

CC(=O)SCCF, C4H7FOS:

14
CC(=O)SCCF C4H7FOS
H -0.16 1.10 -3.12
C -0.87 0.77 -2.36
H -0.34 -1.60 1.17
H -1.50 -0.00 -2.79
C 0.90 0.16 1.32
C 0.16 -1.00 1.93
O 0.52 -0.85 -1.28
H 1.72 -0.22 0.71
F -0.81 -0.53 2.81
C -0.09 0.19 -1.21
H 0.84 -1.62 2.51
S -0.15 1.18 0.26
H -1.48 1.62 -2.05
H 1.28 0.82 2.09

Rotational constants (GHz): 4.191, 1.242, 1.133